# Computed heats of reaction (gas phase, 298.15 K, from a machine-learned potential, ±0.7 kcal/mol)

reaction: reaction enthalpy (kcal/mol)
CNc1cnnnc1 + O[N+](=O)[O-] ⇌ CNc1cnnnc1[N+](=O)[O-] + O: -27.8